# Conformers (calculated, isolated molecules, atoms numbered as in the SMILES, hydrogens last, ±0.4 kJ/mol)

## CCO[C@H]1CCCO[C@H]1C(=O)O[C@]1(NC)CCCN[C@@H]1F

| conformer | shape | ΔE (kJ/mol) |
| --- | --- | --- |
| 1 | C1-C2-O3-C4 -177°; C2-O3-C4-C5 90°; O8-C9-C10-O11 173°; C9-C10-O12-C13 177°; C10-O12-C13-N14 -57°; O3 on C4 axial; C10 on C9 equatorial; O12 on C13 equatorial; N14 on C13 axial; F21 on C20 axial; hydrogen bond N14-H···O11 2.23 Å | 0.0 |
| 2 | C1-C2-O3-C4 -173°; C2-O3-C4-C5 87°; O8-C9-C10-O11 -11°; C9-C10-O12-C13 178°; C10-O12-C13-N14 54°; O3 on C4 axial; C10 on C9 equatorial; O12 on C13 equatorial; N14 on C13 axial; F21 on C20 axial | 6.8 |
| 3 | C1-C2-O3-C4 179°; C2-O3-C4-C5 84°; O8-C9-C10-O11 -170°; C9-C10-O12-C13 -180°; C10-O12-C13-N14 -59°; hydrogen bond N14-H···O11 2.25 Å | 12.6 |
| 4 | C1-C2-O3-C4 -70°; C2-O3-C4-C5 105°; O8-C9-C10-O11 -16°; C9-C10-O12-C13 176°; C10-O12-C13-N14 55°; O3 on C4 axial; C10 on C9 equatorial; O12 on C13 equatorial; N14 on C13 axial; F21 on C20 axial | 13.8 |
| 5 | C1-C2-O3-C4 86°; C2-O3-C4-C5 92°; O8-C9-C10-O11 -166°; C9-C10-O12-C13 177°; C10-O12-C13-N14 -57°; hydrogen bond N14-H···O11 2.23 Å | 14.7 |

## CCO[C@H]1CCCO[C@H]1C(=O)O[C@@]1(NC)CCCN[C@H]1F

| conformer | shape | ΔE (kJ/mol) |
| --- | --- | --- |
| 1 | C1-C2-O3-C4 -78°; C2-O3-C4-C5 165°; O8-C9-C10-O11 -142°; C9-C10-O12-C13 -176°; C10-O12-C13-N14 61°; O3 on C4 equatorial; C10 on C9 axial; O12 on C13 equatorial; N14 on C13 axial; F21 on C20 axial | 0.0 |
| 2 | C1-C2-O3-C4 179°; C2-O3-C4-C5 78°; O8-C9-C10-O11 27°; C9-C10-O12-C13 -164°; C10-O12-C13-N14 -165°; O3 on C4 equatorial; C10 on C9 axial; O12 on C13 equatorial; N14 on C13 axial; F21 on C20 axial | 0.5 |
| 3 | C1-C2-O3-C4 -170°; C2-O3-C4-C5 160°; O8-C9-C10-O11 27°; C9-C10-O12-C13 -167°; C10-O12-C13-N14 -159°; O3 on C4 equatorial; C10 on C9 axial; O12 on C13 equatorial; N14 on C13 axial; F21 on C20 axial | 3.3 |
| 4 | C1-C2-O3-C4 69°; C2-O3-C4-C5 137°; O8-C9-C10-O11 25°; C9-C10-O12-C13 -167°; C10-O12-C13-N14 -71° | 8.0 |
| 5 | C1-C2-O3-C4 180°; C2-O3-C4-C5 80°; O8-C9-C10-O11 -119°; C9-C10-O12-C13 178°; C10-O12-C13-N14 -59° | 8.6 |

## CC(C)(CN)c1nn[nH]c1NC(=O)c1ccc(CO)c(N)c1

| conformer | shape | ΔE (kJ/mol) |
| --- | --- | --- |
| 1 | C1-C2-C4-N5 66°; C2-C4-N5-H31 101°; C1-C2-C6-N7 125°; N9-C10-N11-C12 -5°; C10-N11-C12-O13 -2°; hydrogen bond N9-H···O13 2.08 Å; hydrogen bond N11-H···N5 2.03 Å; hydrogen bond N21-H···O19 2.12 Å | 0.0 |
| 2 | C1-C2-C4-N5 -166°; C2-C4-N5-H31 -170°; C1-C2-C6-N7 15°; N9-C10-N11-C12 -2°; C10-N11-C12-O13 2°; hydrogen bond N9-H···O13 2.06 Å; hydrogen bond N11-H···N5 1.86 Å; hydrogen bond N21-H···O19 2.18 Å | 3.2 |
| 3 | C1-C2-C4-N5 174°; C2-C4-N5-H31 -91°; C1-C2-C6-N7 -7°; N9-C10-N11-C12 9°; C10-N11-C12-O13 3°; hydrogen bond N9-H···O13 2.09 Å; hydrogen bond N11-H···N5 2.10 Å; hydrogen bond N21-H···O19 2.19 Å | 4.3 |
| 4 | C1-C2-C4-N5 57°; C2-C4-N5-H31 77°; C1-C2-C6-N7 -124°; N9-C10-N11-C12 1°; C10-N11-C12-O13 0°; hydrogen bond N5-H···N7 2.30 Å; hydrogen bond N9-H···O13 2.07 Å; hydrogen bond N21-H···O19 2.14 Å | 11.0 |
| 5 | C1-C2-C4-N5 -177°; C2-C4-N5-H31 -62°; C1-C2-C6-N7 -116°; N9-C10-N11-C12 -1°; C10-N11-C12-O13 0°; hydrogen bond N9-H···O13 2.08 Å; hydrogen bond N21-H···O19 2.15 Å | 11.9 |

## FC(F)CSCc1ccc(C(F)(F)F)cc1

| conformer | shape | ΔE (kJ/mol) |
| --- | --- | --- |
| 1 | F1-C2-C4-S5 175°; C2-C4-S5-C6 79°; C4-S5-C6-C7 58°; S5-C6-C7-C8 -109°; C9-C10-C11-F12 30° | 0.0 |
| 2 | F1-C2-C4-S5 58°; C2-C4-S5-C6 79°; C4-S5-C6-C7 54°; S5-C6-C7-C8 -113°; C9-C10-C11-F12 -152° | 5.7 |
| 3 | F1-C2-C4-S5 -177°; C2-C4-S5-C6 94°; C4-S5-C6-C7 -61°; S5-C6-C7-C8 -69°; C9-C10-C11-F12 -36° | 6.9 |
| 4 | F1-C2-C4-S5 -69°; C2-C4-S5-C6 80°; C4-S5-C6-C7 177°; S5-C6-C7-C8 -88°; C9-C10-C11-F12 -35° | 7.4 |
| 5 | F1-C2-C4-S5 -174°; C2-C4-S5-C6 75°; C4-S5-C6-C7 53°; S5-C6-C7-C8 62°; C9-C10-C11-F12 -152° | 8.9 |

## N#CCNC(=O)NCCO

| conformer | shape | ΔE (kJ/mol) |
| --- | --- | --- |
| 1 | C2-C3-N4-C5 -87°; C3-N4-C5-O6 -12°; N4-C5-N7-C8 17°; C5-N7-C8-C9 -95°; N7-C8-C9-O10 72°; hydrogen bond N4-H···O10 1.95 Å | 0.0 |
| 2 | C2-C3-N4-C5 -83°; C3-N4-C5-O6 -11°; N4-C5-N7-C8 180°; C5-N7-C8-C9 -69°; N7-C8-C9-O10 84°; hydrogen bond O10-H···O6 1.89 Å | 2.1 |
| 3 | C2-C3-N4-C5 -171°; C3-N4-C5-O6 12°; N4-C5-N7-C8 -168°; C5-N7-C8-C9 -73°; N7-C8-C9-O10 84°; hydrogen bond O10-H···O6 1.87 Å | 4.0 |
| 4 | C2-C3-N4-C5 -82°; C3-N4-C5-O6 -14°; N4-C5-N7-C8 170°; C5-N7-C8-C9 172°; N7-C8-C9-O10 56° | 4.0 |
| 5 | C2-C3-N4-C5 -173°; C3-N4-C5-O6 11°; N4-C5-N7-C8 -169°; C5-N7-C8-C9 -164°; N7-C8-C9-O10 -58° | 4.9 |

## Cc1cc(C(=O)N[C@]23CCC[C@H]2CCCO3)nc(C(C)C)c1

| conformer | shape | ΔE (kJ/mol) |
| --- | --- | --- |
| 1 | C3-C4-C5-O6 3°; C4-C5-N7-C8 -172°; C5-N7-C8-C9 63°; N17-C18-C19-C20 -60°; N7 on C8 axial; C9 on C8 equatorial; C11 on C12 axial | 0.0 |
| 2 | C3-C4-C5-O6 3°; C4-C5-N7-C8 -174°; C5-N7-C8-C9 -51°; N17-C18-C19-C20 -60°; N7 on C8 axial; C9 on C8 equatorial; C11 on C12 axial; hydrogen bond N7-H···N17 2.12 Å | 4.0 |
| 3 | C3-C4-C5-O6 5°; C4-C5-N7-C8 -170°; C5-N7-C8-C9 -51°; N17-C18-C19-C20 -63°; N7 on C8 axial; C9 on C8 equatorial; C11 on C12 axial; hydrogen bond N7-H···N17 2.12 Å | 4.6 |
| 4 | C3-C4-C5-O6 3°; C4-C5-N7-C8 -173°; C5-N7-C8-C9 64°; N17-C18-C19-C20 -122° | 13.4 |
| 5 | C3-C4-C5-O6 4°; C4-C5-N7-C8 -169°; C5-N7-C8-C9 -61°; N17-C18-C19-C20 -65°; hydrogen bond N7-H···N17 2.12 Å | 14.6 |